# Bond strengths, calculated (isolated molecules, 298.15 K, some bonds left out, ±2 kJ/mol)

## COC(=O)C=CC(O)SC

bond: radicals formed | bond dissociation enthalpy (kJ/mol)
C-S: COC(=O)C=C[CH]O + C[S] | 195
C-O: COC(=O)C=C[CH]SC + hydroxyl radical ([OH]) | 317
C-S: COC(=O)C=CC(O)[S] + methyl radical ([CH3]) | 317
C-H: COC(=O)C=C[C](O)SC + hydrogen atom ([H]) | 327
C-O: methyl radical ([CH3]) + CSC(O)C=CC([O])=O | 368
C-H: [CH2]SC(O)C=CC(=O)OC + hydrogen atom ([H]) | 401
C-C: [CH]=CC(=O)OC + CS[CH]O | 408
C-O: methoxy radical (C[O]) + CSC(O)C=C[C]=O | 419
O-H: COC(=O)C=CC([O])SC + hydrogen atom ([H]) | 433
C-C: CO[C]=O + [CH]=CC(O)SC | 448
C-H: COC(=O)C=[C]C(O)SC + hydrogen atom ([H]) | 454
C-H: COC(=O)[C]=CC(O)SC + hydrogen atom ([H]) | 467

## COC(=O)C=CC(O)c1ccccc1

C-H: COC(=O)C=C[C](O)c1ccccc1 + hydrogen atom ([H]) | 274
C-C: COC(=O)C=C[CH]O + phenyl radical ([c]1ccccc1) | 309
C-O: COC(=O)C=C[CH]c1ccccc1 + hydroxyl radical ([OH]) | 312
C-O: methyl radical ([CH3]) + [O]C(=O)C=CC(O)c1ccccc1 | 366
C-C: [CH]=CC(=O)OC + O[CH]c1ccccc1 | 367
C-H: [CH2]OC(=O)C=CC(O)c1ccccc1 + hydrogen atom ([H]) | 414
C-O: methoxy radical (C[O]) + O=[C]C=CC(O)c1ccccc1 | 418
C-C: CO[C]=O + [CH]=CC(O)c1ccccc1 | 446
O-H: COC(=O)C=CC([O])c1ccccc1 + hydrogen atom ([H]) | 448
C-H: COC(=O)C=[C]C(O)c1ccccc1 + hydrogen atom ([H]) | 453
C-H: COC(=O)[C]=CC(O)c1ccccc1 + hydrogen atom ([H]) | 467
C-H: COC(=O)C=CC(O)c1c[c]ccc1 + hydrogen atom ([H]) | 471
C-H: COC(=O)C=CC(O)c1[c]cccc1 + hydrogen atom ([H]) | 472
C-H: COC(=O)C=CC(O)c1cc[c]cc1 + hydrogen atom ([H]) | 472

## COC(O)C=CCN

C-O: methoxy radical (C[O]) + NCC=C[CH]O | 291
C-N: [CH2]C=CC(O)OC + amino radical ([NH2]) | 299
C-H: CO[C](O)C=CCN + hydrogen atom ([H]) | 318
C-H: COC(O)C=C[CH]N + hydrogen atom ([H]) | 321
C-O: methyl radical ([CH3]) + NCC=CC([O])O | 349
C-O: CO[CH]C=CCN + hydroxyl radical ([OH]) | 356
C-C: [CH]=CC(O)OC + [CH2]N | 396
C-H: [CH2]OC(O)C=CCN + hydrogen atom ([H]) | 408
C-C: CO[CH]O + [CH]=CCN | 417
N-H: COC(O)C=CC[NH] + hydrogen atom ([H]) | 420
O-H: COC([O])C=CCN + hydrogen atom ([H]) | 447
C-H: COC(O)C=[C]CN + hydrogen atom ([H]) | 450
C-H: COC(O)[C]=CCN + hydrogen atom ([H]) | 451

## COC=CC(O)c1ccc(C(F)(F)F)cc1

C-O: methyl radical ([CH3]) + [O]C=CC(O)c1ccc(C(F)(F)F)cc1 | 261
C-H: COC=C[C](O)c1ccc(C(F)(F)F)cc1 + hydrogen atom ([H]) | 300
C-O: COC=C[CH]c1ccc(C(F)(F)F)cc1 + hydroxyl radical ([OH]) | 323
C-C: COC=C[CH]O + FC(F)(F)c1cc[c]cc1 | 349
C-C: [CH]=COC + O[CH]c1ccc(C(F)(F)F)cc1 | 363
C-H: [CH2]OC=CC(O)c1ccc(C(F)(F)F)cc1 + hydrogen atom ([H]) | 414
C-O: methoxy radical (C[O]) + [CH]=CC(O)c1ccc(C(F)(F)F)cc1 | 426
O-H: COC=CC([O])c1ccc(C(F)(F)F)cc1 + hydrogen atom ([H]) | 446
C-H: CO[C]=CC(O)c1ccc(C(F)(F)F)cc1 + hydrogen atom ([H]) | 461
C-C: COC=CC(O)c1cc[c]cc1 + F[C](F)F | 465
C-H: COC=[C]C(O)c1ccc(C(F)(F)F)cc1 + hydrogen atom ([H]) | 469
C-H: COC=CC(O)c1[c]cc(C(F)(F)F)cc1 + hydrogen atom ([H]) | 474
C-H: COC=CC(O)c1c[c]c(C(F)(F)F)cc1 + hydrogen atom ([H]) | 477
C-F: COC=CC(O)c1ccc([C](F)F)cc1 + fluorine atom ([F]) | 501

## COC=CC(O)c1ccccc1

C-O: methyl radical ([CH3]) + [O]C=CC(O)c1ccccc1 | 258
C-H: COC=C[C](O)c1ccccc1 + hydrogen atom ([H]) | 302
C-O: COC=C[CH]c1ccccc1 + hydroxyl radical ([OH]) | 323
C-C: COC=C[CH]O + phenyl radical ([c]1ccccc1) | 345
C-C: [CH]=COC + O[CH]c1ccccc1 | 364
C-H: [CH2]OC=CC(O)c1ccccc1 + hydrogen atom ([H]) | 413
C-O: methoxy radical (C[O]) + [CH]=CC(O)c1ccccc1 | 425
O-H: COC=CC([O])c1ccccc1 + hydrogen atom ([H]) | 444
C-H: CO[C]=CC(O)c1ccccc1 + hydrogen atom ([H]) | 461
C-H: COC=[C]C(O)c1ccccc1 + hydrogen atom ([H]) | 466
C-H: COC=CC(O)c1c[c]ccc1 + hydrogen atom ([H]) | 471
C-H: COC=CC(O)c1[c]cccc1 + hydrogen atom ([H]) | 471
C-H: COC=CC(O)c1cc[c]cc1 + hydrogen atom ([H]) | 472

## COCC(O)C=CP(C)C

C-C: [CH2]OC + CP(C)C=C[CH]O | 273
C-P: COCC(O)C=C[P]C + methyl radical ([CH3]) | 290
C-H: COC[C](O)C=CP(C)C + hydrogen atom ([H]) | 327
C-O: COC[CH]C=CP(C)C + hydroxyl radical ([OH]) | 345
C-O: methyl radical ([CH3]) + CP(C)C=CC(O)C[O] | 352
C-P: [CH]=CC(O)COC + C[P]C | 355
C-O: methoxy radical (C[O]) + [CH2]C(O)C=CP(C)C | 367
C-C: COC[CH]O + [CH]=CP(C)C | 401
C-H: [CH2]OCC(O)C=CP(C)C + hydrogen atom ([H]) | 405
C-H: CO[CH]C(O)C=CP(C)C + hydrogen atom ([H]) | 406
C-H: [CH2]P(C)C=CC(O)COC + hydrogen atom ([H]) | 411
C-H: COCC(O)C=[C]P(C)C + hydrogen atom ([H]) | 426
O-H: COCC([O])C=CP(C)C + hydrogen atom ([H]) | 447
C-H: COCC(O)[C]=CP(C)C + hydrogen atom ([H]) | 454